Computed isomers (gas phase, 298.15 K)

C13H11ClS (±0.2 kcal/mol):

isomer: relative enthalpy (kcal/mol)
C#C/C=C\S[C@@H](C=C)c1ccc(Cl)cc1: 0.0
C#C/C=C/S[C@@H](C=C)c1ccc(Cl)cc1: 0.7

C11H19FS (±0.2 kcal/mol):

C[C@@H]1CSC[C@@H]2C[C@](C)(F)CC[C@@H]21: 0.0
C[C@@H]1CSC[C@@H]2C[C@](C)(F)CC[C@H]21: 2.5
C[C@@H]1CSC[C@@H]2C[C@@](C)(F)CC[C@@H]21: 4.9
C[C@@H]1CSC[C@H]2C[C@@](C)(F)CC[C@@H]21: 5.8

C6H8O2 (±0.18 kcal/mol):

C=C[C@@H]1C[C@H]1C(=O)O: 0.0
C=C[C@@H]1C[C@@H]1C(=O)O: 0.1

C7H9F3O2 (±0.2 kcal/mol):

FC(F)(F)O/C=C/OCC1CC1: 0.0
FC(F)(F)O/C=C\OCC1CC1: 0.2

C11H21NO2 (±0.2 kcal/mol):

CC(C)(C)[C@@H]1OCO[C@@H]2CCCN[C@@H]12: 0.0
CC(C)(C)[C@@H]1OCO[C@@H]2CCCN[C@H]12: 2.6
CC(C)(C)[C@@H]1OCO[C@H]2CCCN[C@H]21: 2.8
CC(C)(C)[C@@H]1OCO[C@H]2CCCN[C@@H]21: 6.9

C12H12N4O4S (±0.9 kcal/mol):

COc1nc2ncncc2nc1[C@@](O)(C(=O)O)[C@@H]1C[C@H]1S: 0.0
O=C(O)c1nnc(Cc2cc(C(=O)[C@@H]3CCSC3)n[nH]2)o1: 3.4
CS(=O)(=O)c1cnnc(CC(=O)c2occ3c2NCC3)n1: 49.0
O=S(=O)(Nc1ccccn1)c1ccc(/C=N/O)c(NO)c1: 59.5
O=Cc1c(/C=N/O)ccc(/N=C/[C@@H]2CNSC2)c1[N+](=O)[O-]: 119.1

C15H16O (±0.7 kcal/mol):

CC(C)(C)c1ccc2cccc(C=O)c2c1: 0.0
OCCc1ccc(Cc2ccccc2)cc1: 8.0
COCc1cccc(Cc2ccccc2)c1: 19.3
CC#C[C@@H]1CC[C@H](c2ccc(C)cc2)C1=O: 41.5
C=CC/C=C/C=C/C=C\Oc1ccccc1: 62.9
C=C[C@@H]1CC[C@H](C#Cc2ccccc2)OC1: 64.3

C13H13N3O2 (±0.3 kcal/mol):

O/N=C/c1ccc(Cc2ccnc(NO)c2)cc1: 0.0
O/N=C\c1ccc(Cc2ccnc(NO)c2)cc1: 2.0